**Bond strengths, computed (gas phase, 298.15 K, some bonds left out, machine-learned potential, ±0.5 kcal/mol)**

**CCc1nc(N(C)C)cs1**

| bond | radicals formed | bond dissociation enthalpy (kcal/mol) |
| --- | --- | --- |
| C-C | [CH3] (methyl radical) + [CH2]c1nc(N(C)C)cs1 | 75.3 |
| C-C | [CH2]C (ethyl radical) + CN(C)c1cs[c]n1 | 103.4 |
| C-N | CCc1n[c]cs1 + C[N]C | 99.7 |
| C-N | CCc1nc([N]C)cs1 + [CH3] (methyl radical) | 69.5 |
| C-H | [CH2]Cc1nc(N(C)C)cs1 + [H] (hydrogen atom) | 102.2 |
| C-H | C[CH]c1nc(N(C)C)cs1 + [H] (hydrogen atom) | 84.2 |
| C-H | [CH2]N(C)c1csc(CC)n1 + [H] (hydrogen atom) | 91.6 |
| C-H | CCc1nc(N(C)C)[c]s1 + [H] (hydrogen atom) | 111.4 |

**NCC(=O)Nc1cccc(CN)c1**

| bond | radicals formed | bond dissociation enthalpy (kcal/mol) |
| --- | --- | --- |
| C-N | [NH2] (amino radical) + [CH2]C(=O)Nc1cccc(CN)c1 | 84.3 |
| C-C | [CH2]N + NCc1cccc(N[C]=O)c1 | 82.5 |
| C-N | NC[C]=O + [NH]c1cccc(CN)c1 | 85.0 |
| C-N | [NH]C(=O)CN + NCc1c[c]ccc1 | 112.5 |
| C-C | NCC(=O)Nc1c[c]ccc1 + [CH2]N | 95.3 |
| C-N | [CH2]c1cccc(NC(=O)CN)c1 + [NH2] (amino radical) | 73.4 |
| N-H | [NH]CC(=O)Nc1cccc(CN)c1 + [H] (hydrogen atom) | 99.8 |
| C-H | N[CH]C(=O)Nc1cccc(CN)c1 + [H] (hydrogen atom) | 82.9 |
| N-H | NCC(=O)[N]c1cccc(CN)c1 + [H] (hydrogen atom) | 98.0 |
| C-H | NCC(=O)Nc1[c]ccc(CN)c1 + [H] (hydrogen atom) | 113.4 |
| C-H | NCC(=O)Nc1c[c]cc(CN)c1 + [H] (hydrogen atom) | 112.5 |
| C-H | NCC(=O)Nc1cc[c]c(CN)c1 + [H] (hydrogen atom) | 113.2 |
| C-H | N[CH]c1cccc(NC(=O)CN)c1 + [H] (hydrogen atom) | 80.4 |
| N-H | [NH]Cc1cccc(NC(=O)CN)c1 + [H] (hydrogen atom) | 99.9 |
| C-H | NCC(=O)Nc1[c]c(CN)ccc1 + [H] (hydrogen atom) | 112.7 |

**C#Cc1ccccc1CN**

| bond | radicals formed | bond dissociation enthalpy (kcal/mol) |
| --- | --- | --- |
| C-C | [C]#C + NCc1[c]cccc1 | 140.7 |
| C-C | C#Cc1[c]cccc1 + [CH2]N | 97.6 |
| C-N | C#Cc1ccccc1[CH2] + [NH2] (amino radical) | 73.3 |
| C-H | [C]#Cc1ccccc1CN + [H] (hydrogen atom) | 130.4 |
| C-H | C#Cc1[c]cccc1CN + [H] (hydrogen atom) | 113.7 |
| C-H | C#Cc1c[c]ccc1CN + [H] (hydrogen atom) | 113.1 |
| C-H | C#Cc1cc[c]cc1CN + [H] (hydrogen atom) | 112.7 |
| C-H | C#Cc1ccc[c]c1CN + [H] (hydrogen atom) | 112.7 |
| C-H | C#Cc1ccccc1[CH]N + [H] (hydrogen atom) | 79.8 |
| N-H | C#Cc1ccccc1C[NH] + [H] (hydrogen atom) | 100.1 |

**CSCC(=O)Nc1cccc(CO)c1**

| bond | radicals formed | bond dissociation enthalpy (kcal/mol) |
| --- | --- | --- |
| C-S | [CH3] (methyl radical) + O=C(C[S])Nc1cccc(CO)c1 | 74.9 |
| C-S | C[S] + [CH2]C(=O)Nc1cccc(CO)c1 | 70.9 |
| C-C | [CH2]SC + O=[C]Nc1cccc(CO)c1 | 81.6 |
| C-N | CSC[C]=O + [NH]c1cccc(CO)c1 | 85.8 |
| C-N | CSCC([NH])=O + OCc1c[c]ccc1 | 112.2 |
| C-C | CSCC(=O)Nc1c[c]ccc1 + [CH2]O | 99.3 |
| C-O | [CH2]c1cccc(NC(=O)CSC)c1 + [OH] (hydroxyl radical) | 81.6 |
| C-H | [CH2]SCC(=O)Nc1cccc(CO)c1 + [H] (hydrogen atom) | 95.2 |
| C-H | CS[CH]C(=O)Nc1cccc(CO)c1 + [H] (hydrogen atom) | 89.4 |
| N-H | CSCC(=O)[N]c1cccc(CO)c1 + [H] (hydrogen atom) | 98.3 |
| C-H | CSCC(=O)Nc1[c]ccc(CO)c1 + [H] (hydrogen atom) | 113.5 |
| C-H | CSCC(=O)Nc1c[c]cc(CO)c1 + [H] (hydrogen atom) | 112.6 |
| C-H | CSCC(=O)Nc1cc[c]c(CO)c1 + [H] (hydrogen atom) | 113.4 |
| C-H | CSCC(=O)Nc1cccc([CH]O)c1 + [H] (hydrogen atom) | 86.1 |
| O-H | CSCC(=O)Nc1cccc(C[O])c1 + [H] (hydrogen atom) | 104.8 |
| C-H | CSCC(=O)Nc1[c]c(CO)ccc1 + [H] (hydrogen atom) | 113.4 |

**CC(C)(C)C(Cl)CCl**

| bond | radicals formed | bond dissociation enthalpy (kcal/mol) |
| --- | --- | --- |
| C-C | [CH3] (methyl radical) + C[C](C)C(Cl)CCl | 82.7 |
| C-C | C[C](C)C (tert-butyl radical) + Cl[CH]CCl | 82.8 |
| C-Cl | CC(C)(C)[CH]CCl + [Cl] (chlorine atom) | 81.9 |
| C-C | CC(C)(C)[CH]Cl + [CH2]Cl | 83.9 |
| C-Cl | [CH2]C(Cl)C(C)(C)C + [Cl] (chlorine atom) | 81.8 |
| C-H | [CH2]C(C)(C)C(Cl)CCl + [H] (hydrogen atom) | 102.1 |
| C-H | CC(C)(C)[C](Cl)CCl + [H] (hydrogen atom) | 93.2 |
| C-H | CC(C)(C)C(Cl)[CH]Cl + [H] (hydrogen atom) | 95.4 |

**N#Cc1ccc2cc(C=O)oc2c1**

| bond | radicals formed | bond dissociation enthalpy (kcal/mol) |
| --- | --- | --- |
| C-C | [C]#N + O=Cc1cc2cc[c]cc2o1 | 133.1 |
| C-C | N#Cc1ccc2c[c]oc2c1 + [CH]=O (formyl radical) | 104.5 |
| C-H | N#Cc1[c]cc2cc(C=O)oc2c1 + [H] (hydrogen atom) | 115.2 |
| C-H | N#Cc1c[c]c2cc(C=O)oc2c1 + [H] (hydrogen atom) | 114.5 |
| C-H | N#Cc1ccc2[c]c(C=O)oc2c1 + [H] (hydrogen atom) | 121.4 |
| C-H | N#Cc1ccc2cc([C]=O)oc2c1 + [H] (hydrogen atom) | 91.8 |
| C-H | N#Cc1[c]c2oc(C=O)cc2cc1 + [H] (hydrogen atom) | 117.2 |

**CC(=O)OOC(=O)COC(F)(F)F**

| bond | radicals formed | bond dissociation enthalpy (kcal/mol) |
| --- | --- | --- |
| C-O | C[C]=O (acetyl radical) + [O]OC(=O)COC(F)(F)F | 86.2 |
| O-O | CC([O])=O + [O]C(=O)COC(F)(F)F | 35.8 |
| C-O | CC(=O)O[O] + O=[C]COC(F)(F)F | 83.9 |
| C-O | [CH2]C(=O)OOC(C)=O + [O]C(F)(F)F | 89.1 |
| C-O | CC(=O)OOC(=O)C[O] + F[C](F)F | 103.6 |
| C-F | CC(=O)OOC(=O)CO[C](F)F + [F] (fluorine atom) | 128.1 |
| C-H | [CH2]C(=O)OOC(=O)COC(F)(F)F + [H] (hydrogen atom) | 99.4 |
| C-H | CC(=O)OOC(=O)[CH]OC(F)(F)F + [H] (hydrogen atom) | 93.3 |

**CC(=O)OC=CBr**

| bond | radicals formed | bond dissociation enthalpy (kcal/mol) |
| --- | --- | --- |
| C-C | [CH3] (methyl radical) + O=[C]OC=CBr | 96.8 |
| C-O | C[C]=O (acetyl radical) + [O]C=CBr | 72.4 |
| C-O | CC([O])=O + [CH]=CBr | 98.0 |
| C-Br | [CH]=COC(C)=O + [Br] (bromine atom) | 81.6 |
| C-H | [CH2]C(=O)OC=CBr + [H] (hydrogen atom) | 98.3 |
| C-H | CC(=O)O[C]=CBr + [H] (hydrogen atom) | 113.2 |
| C-H | CC(=O)OC=[C]Br + [H] (hydrogen atom) | 111.6 |